## Computed bond dissociation enthalpies (isolated molecules, 298.15 K, ±0.5 kcal/mol)

### CC1COC(=O)C1CCl

{"bond": "C-H", "radicals_formed": "[CH2]C1COC(=O)C1CCl + hydrogen atom, [H]", "bond_dissociation_enthalpy_kcal_per_mol": 101.6}
{"bond": "C-H", "radicals_formed": "CC1COC(=O)C1[CH]Cl + hydrogen atom, [H]", "bond_dissociation_enthalpy_kcal_per_mol": 98.0}
{"bond": "C-H", "radicals_formed": "CC1[CH]OC(=O)C1CCl + hydrogen atom, [H]", "bond_dissociation_enthalpy_kcal_per_mol": 97.6}
{"bond": "C-H", "radicals_formed": "C[C]1COC(=O)C1CCl + hydrogen atom, [H]", "bond_dissociation_enthalpy_kcal_per_mol": 96.5}
{"bond": "C-H", "radicals_formed": "CC1COC(=O)[C]1CCl + hydrogen atom, [H]", "bond_dissociation_enthalpy_kcal_per_mol": 92.2}
{"bond": "C-C", "radicals_formed": "methyl radical, [CH3] + O=C1OC[CH]C1CCl", "bond_dissociation_enthalpy_kcal_per_mol": 89.5}
{"bond": "C-Cl", "radicals_formed": "[CH2]C1C(=O)OCC1C + chlorine atom, [Cl]", "bond_dissociation_enthalpy_kcal_per_mol": 84.3}
{"bond": "C-C", "radicals_formed": "CC1[CH]C(=O)OC1 + [CH2]Cl", "bond_dissociation_enthalpy_kcal_per_mol": 83.9}

### CCC1C(=O)OCC1CCO

{"bond": "O-H", "radicals_formed": "CCC1C(=O)OCC1CC[O] + hydrogen atom, [H]", "bond_dissociation_enthalpy_kcal_per_mol": 105.3}
{"bond": "C-H", "radicals_formed": "[CH2]CC1C(=O)OCC1CCO + hydrogen atom, [H]", "bond_dissociation_enthalpy_kcal_per_mol": 101.6}
{"bond": "C-H", "radicals_formed": "CCC1C(=O)OCC1[CH]CO + hydrogen atom, [H]", "bond_dissociation_enthalpy_kcal_per_mol": 99.7}
{"bond": "C-H", "radicals_formed": "C[CH]C1C(=O)OCC1CCO + hydrogen atom, [H]", "bond_dissociation_enthalpy_kcal_per_mol": 98.2}
{"bond": "C-H", "radicals_formed": "CCC1C(=O)O[CH]C1CCO + hydrogen atom, [H]", "bond_dissociation_enthalpy_kcal_per_mol": 97.7}
{"bond": "C-H", "radicals_formed": "CCC1[C](CCO)COC1=O + hydrogen atom, [H]", "bond_dissociation_enthalpy_kcal_per_mol": 97.1}
{"bond": "C-H", "radicals_formed": "CCC1C(=O)OCC1C[CH]O + hydrogen atom, [H]", "bond_dissociation_enthalpy_kcal_per_mol": 95.0}
{"bond": "C-O", "radicals_formed": "[CH2]CC1COC(=O)C1CC + hydroxyl radical, [OH]", "bond_dissociation_enthalpy_kcal_per_mol": 94.5}
{"bond": "C-H", "radicals_formed": "CC[C]1C(=O)OCC1CCO + hydrogen atom, [H]", "bond_dissociation_enthalpy_kcal_per_mol": 91.8}
{"bond": "C-C", "radicals_formed": "methyl radical, [CH3] + [CH2]C1C(=O)OCC1CCO", "bond_dissociation_enthalpy_kcal_per_mol": 89.7}
{"bond": "C-C", "radicals_formed": "CCC1[CH]COC1=O + [CH2]CO", "bond_dissociation_enthalpy_kcal_per_mol": 89.1}
{"bond": "C-C", "radicals_formed": "[CH2]C1COC(=O)C1CC + [CH2]O", "bond_dissociation_enthalpy_kcal_per_mol": 86.8}
{"bond": "C-C", "radicals_formed": "ethyl radical, [CH2]C + O=C1[CH]C(CCO)CO1", "bond_dissociation_enthalpy_kcal_per_mol": 84.9}

### CCC1C(=O)OCC1N(C)C

{"bond": "C-H", "radicals_formed": "[CH2]CC1C(=O)OCC1N(C)C + hydrogen atom, [H]", "bond_dissociation_enthalpy_kcal_per_mol": 101.4}
{"bond": "C-H", "radicals_formed": "C[CH]C1C(=O)OCC1N(C)C + hydrogen atom, [H]", "bond_dissociation_enthalpy_kcal_per_mol": 97.6}
{"bond": "C-H", "radicals_formed": "CCC1C(=O)O[CH]C1N(C)C + hydrogen atom, [H]", "bond_dissociation_enthalpy_kcal_per_mol": 96.8}
{"bond": "C-H", "radicals_formed": "[CH2]N(C)C1COC(=O)C1CC + hydrogen atom, [H]", "bond_dissociation_enthalpy_kcal_per_mol": 91.9}
{"bond": "C-H", "radicals_formed": "CC[C]1C(=O)OCC1N(C)C + hydrogen atom, [H]", "bond_dissociation_enthalpy_kcal_per_mol": 91.1}
{"bond": "C-H", "radicals_formed": "CCC1[C](N(C)C)COC1=O + hydrogen atom, [H]", "bond_dissociation_enthalpy_kcal_per_mol": 90.6}
{"bond": "C-C", "radicals_formed": "methyl radical, [CH3] + [CH2]C1C(=O)OCC1N(C)C", "bond_dissociation_enthalpy_kcal_per_mol": 90.1}
{"bond": "C-C", "radicals_formed": "ethyl radical, [CH2]C + CN(C)C1[CH]C(=O)OC1", "bond_dissociation_enthalpy_kcal_per_mol": 84.7}
{"bond": "C-N", "radicals_formed": "CCC1[CH]COC1=O + C[N]C", "bond_dissociation_enthalpy_kcal_per_mol": 77.6}
{"bond": "C-N", "radicals_formed": "CCC1C(=O)OCC1[N]C + methyl radical, [CH3]", "bond_dissociation_enthalpy_kcal_per_mol": 77.5}

### CCC1COC(=O)C1N

{"bond": "C-H", "radicals_formed": "[CH2]CC1COC(=O)C1N + hydrogen atom, [H]", "bond_dissociation_enthalpy_kcal_per_mol": 101.3}
{"bond": "N-H", "radicals_formed": "CCC1COC(=O)C1[NH] + hydrogen atom, [H]", "bond_dissociation_enthalpy_kcal_per_mol": 100.7}
{"bond": "C-H", "radicals_formed": "C[CH]C1COC(=O)C1N + hydrogen atom, [H]", "bond_dissociation_enthalpy_kcal_per_mol": 98.6}
{"bond": "C-H", "radicals_formed": "CC[C]1COC(=O)C1N + hydrogen atom, [H]", "bond_dissociation_enthalpy_kcal_per_mol": 98.0}
{"bond": "C-H", "radicals_formed": "CCC1[CH]OC(=O)C1N + hydrogen atom, [H]", "bond_dissociation_enthalpy_kcal_per_mol": 97.7}
{"bond": "C-C", "radicals_formed": "methyl radical, [CH3] + [CH2]C1COC(=O)C1N", "bond_dissociation_enthalpy_kcal_per_mol": 90.1}
{"bond": "C-C", "radicals_formed": "ethyl radical, [CH2]C + NC1[CH]COC1=O", "bond_dissociation_enthalpy_kcal_per_mol": 89.5}
{"bond": "C-N", "radicals_formed": "CCC1[CH]C(=O)OC1 + amino radical, [NH2]", "bond_dissociation_enthalpy_kcal_per_mol": 82.7}
{"bond": "C-H", "radicals_formed": "CCC1COC(=O)[C]1N + hydrogen atom, [H]", "bond_dissociation_enthalpy_kcal_per_mol": 81.6}

### CCC1COC(=O)C1O

{"bond": "O-H", "radicals_formed": "CCC1COC(=O)C1[O] + hydrogen atom, [H]", "bond_dissociation_enthalpy_kcal_per_mol": 108.4}
{"bond": "C-H", "radicals_formed": "[CH2]CC1COC(=O)C1O + hydrogen atom, [H]", "bond_dissociation_enthalpy_kcal_per_mol": 101.8}
{"bond": "C-H", "radicals_formed": "C[CH]C1COC(=O)C1O + hydrogen atom, [H]", "bond_dissociation_enthalpy_kcal_per_mol": 99.2}
{"bond": "C-H", "radicals_formed": "CC[C]1COC(=O)C1O + hydrogen atom, [H]", "bond_dissociation_enthalpy_kcal_per_mol": 99.1}
{"bond": "C-H", "radicals_formed": "CCC1[CH]OC(=O)C1O + hydrogen atom, [H]", "bond_dissociation_enthalpy_kcal_per_mol": 98.2}
{"bond": "C-O", "radicals_formed": "CCC1[CH]C(=O)OC1 + hydroxyl radical, [OH]", "bond_dissociation_enthalpy_kcal_per_mol": 91.0}
{"bond": "C-C", "radicals_formed": "ethyl radical, [CH2]C + O=C1OC[CH]C1O", "bond_dissociation_enthalpy_kcal_per_mol": 90.7}
{"bond": "C-C", "radicals_formed": "methyl radical, [CH3] + [CH2]C1COC(=O)C1O", "bond_dissociation_enthalpy_kcal_per_mol": 90.0}
{"bond": "C-H", "radicals_formed": "CCC1COC(=O)[C]1O + hydrogen atom, [H]", "bond_dissociation_enthalpy_kcal_per_mol": 85.6}

### CN(C)C1CCOC1=O

{"bond": "C-H", "radicals_formed": "CN(C)C1[CH]COC1=O + hydrogen atom, [H]", "bond_dissociation_enthalpy_kcal_per_mol": 98.7}
{"bond": "C-H", "radicals_formed": "CN(C)C1C[CH]OC1=O + hydrogen atom, [H]", "bond_dissociation_enthalpy_kcal_per_mol": 97.1}
{"bond": "C-H", "radicals_formed": "[CH2]N(C)C1CCOC1=O + hydrogen atom, [H]", "bond_dissociation_enthalpy_kcal_per_mol": 93.3}
{"bond": "C-H", "radicals_formed": "CN(C)[C]1CCOC1=O + hydrogen atom, [H]", "bond_dissociation_enthalpy_kcal_per_mol": 80.3}
{"bond": "C-N", "radicals_formed": "methyl radical, [CH3] + C[N]C1CCOC1=O", "bond_dissociation_enthalpy_kcal_per_mol": 76.8}
{"bond": "C-N", "radicals_formed": "C[N]C + O=C1[CH]CCO1", "bond_dissociation_enthalpy_kcal_per_mol": 73.1}

### CN(C)C1COC(=O)C1N(C)C

{"bond": "C-H", "radicals_formed": "CN(C)C1[CH]OC(=O)C1N(C)C + hydrogen atom, [H]", "bond_dissociation_enthalpy_kcal_per_mol": 98.0}
{"bond": "C-H", "radicals_formed": "[CH2]N(C)C1C(=O)OCC1N(C)C + hydrogen atom, [H]", "bond_dissociation_enthalpy_kcal_per_mol": 94.7}
{"bond": "C-H", "radicals_formed": "[CH2]N(C)C1COC(=O)C1N(C)C + hydrogen atom, [H]", "bond_dissociation_enthalpy_kcal_per_mol": 93.3}
{"bond": "C-H", "radicals_formed": "CN(C)[C]1COC(=O)C1N(C)C + hydrogen atom, [H]", "bond_dissociation_enthalpy_kcal_per_mol": 89.8}
{"bond": "C-H", "radicals_formed": "CN(C)[C]1C(=O)OCC1N(C)C + hydrogen atom, [H]", "bond_dissociation_enthalpy_kcal_per_mol": 79.0}
{"bond": "C-N", "radicals_formed": "C[N]C + CN(C)C1[CH]COC1=O", "bond_dissociation_enthalpy_kcal_per_mol": 78.8}
{"bond": "C-N", "radicals_formed": "C[N]C1C(=O)OCC1N(C)C + methyl radical, [CH3]", "bond_dissociation_enthalpy_kcal_per_mol": 77.0}
{"bond": "C-N", "radicals_formed": "methyl radical, [CH3] + C[N]C1COC(=O)C1N(C)C", "bond_dissociation_enthalpy_kcal_per_mol": 77.0}
{"bond": "C-N", "radicals_formed": "CN(C)C1[CH]C(=O)OC1 + C[N]C", "bond_dissociation_enthalpy_kcal_per_mol": 74.7}

### CN(C)C1COC(=O)C1c1ccc(N)cc1

{"bond": "C-H", "radicals_formed": "CN(C)C1COC(=O)C1c1c[c]c(N)cc1 + hydrogen atom, [H]", "bond_dissociation_enthalpy_kcal_per_mol": 113.2}
{"bond": "C-H", "radicals_formed": "CN(C)C1COC(=O)C1c1[c]cc(N)cc1 + hydrogen atom, [H]", "bond_dissociation_enthalpy_kcal_per_mol": 111.8}
{"bond": "C-N", "radicals_formed": "CN(C)C1COC(=O)C1c1cc[c]cc1 + amino radical, [NH2]", "bond_dissociation_enthalpy_kcal_per_mol": 104.6}
{"bond": "C-C", "radicals_formed": "CN(C)C1[CH]C(=O)OC1 + Nc1cc[c]cc1", "bond_dissociation_enthalpy_kcal_per_mol": 99.6}
{"bond": "C-H", "radicals_formed": "CN(C)C1[CH]OC(=O)C1c1ccc(N)cc1 + hydrogen atom, [H]", "bond_dissociation_enthalpy_kcal_per_mol": 97.7}
{"bond": "C-H", "radicals_formed": "[CH2]N(C)C1COC(=O)C1c1ccc(N)cc1 + hydrogen atom, [H]", "bond_dissociation_enthalpy_kcal_per_mol": 92.6}
{"bond": "N-H", "radicals_formed": "CN(C)C1COC(=O)C1c1ccc([NH])cc1 + hydrogen atom, [H]", "bond_dissociation_enthalpy_kcal_per_mol": 90.9}
{"bond": "C-H", "radicals_formed": "CN(C)[C]1COC(=O)C1c1ccc(N)cc1 + hydrogen atom, [H]", "bond_dissociation_enthalpy_kcal_per_mol": 90.7}
{"bond": "C-H", "radicals_formed": "CN(C)C1COC(=O)[C]1c1ccc(N)cc1 + hydrogen atom, [H]", "bond_dissociation_enthalpy_kcal_per_mol": 80.0}
{"bond": "C-N", "radicals_formed": "C[N]C + Nc1ccc(C2[CH]COC2=O)cc1", "bond_dissociation_enthalpy_kcal_per_mol": 79.2}
{"bond": "C-N", "radicals_formed": "methyl radical, [CH3] + C[N]C1COC(=O)C1c1ccc(N)cc1", "bond_dissociation_enthalpy_kcal_per_mol": 77.2}